Distorted molecules, calculated forces (eV/Å, ±0.009) and positions (Å). Atoms in the order of the SMILES, hydrogens last

O=C[C@H](/C=C/Br)CCO

Energy above the relaxed shape: 1.092 eV

atom Fx Fy Fz x y z
O1 0.003 -0.032 0.028 0.521 -1.450 2.574
C2 0.048 0.016 -0.007 -0.397 -1.144 1.857
C3 -0.001 0.197 -0.164 -0.264 -0.290 0.612
C4 -0.027 0.036 -0.040 -0.787 -1.070 -0.562
C5 0.008 -0.017 -0.009 -1.848 -0.682 -1.261
Br6 0.002 0.000 0.017 -2.494 -1.645 -2.743
C7 0.386 -0.231 2.216 1.167 0.188 0.394
C8 -3.431 -3.110 -7.382 1.333 1.314 -0.511
O9 0.583 0.944 1.642 0.460 2.380 -0.411
H10 0.002 0.007 -0.021 -1.424 -1.488 2.073
H11 -0.015 -0.021 -0.003 -0.916 0.577 0.762
H12 0.011 -0.005 -0.003 -0.256 -1.973 -0.840
H13 0.010 0.005 0.004 -2.412 0.214 -1.053
H14 -0.068 -0.588 0.672 1.553 0.591 1.332
H15 0.043 0.237 -0.141 1.806 -0.661 0.140
H16 1.402 0.899 2.581 0.870 0.844 -1.637
H17 1.676 0.749 0.385 2.298 1.522 -0.860
H18 -0.630 0.914 0.227 0.865 2.849 0.321

C=C(C)CC#Cc1ccc([N+](=O)[O-])cc1

Energy above the relaxed shape: 2.392 eV

atom Fx Fy Fz x y z
C1 -1.045 0.627 2.120 -1.840 1.572 2.413
C2 0.507 1.379 -5.599 -1.584 0.505 3.232
C3 1.467 4.318 5.943 -2.141 0.362 4.502
C4 1.406 3.348 3.088 -0.750 -0.688 2.695
C5 -0.032 0.149 0.312 -0.262 -0.599 1.380
C6 1.309 -0.316 -4.422 0.187 -0.415 0.293
C7 -2.761 2.332 4.003 0.697 -0.432 -1.155
C8 -2.501 -1.112 4.094 0.074 0.416 -2.099
C9 -1.302 1.364 -2.076 0.524 0.453 -3.330
C10 1.564 -0.547 -2.663 1.628 -0.232 -3.643
N11 -7.218 4.145 2.419 2.175 -0.212 -5.065
O12 -1.125 0.593 -0.456 1.525 0.422 -5.877
O13 8.039 -4.508 -1.343 3.152 -0.708 -5.287
C14 2.609 -2.032 0.903 2.292 -0.968 -2.755
C15 3.241 -1.656 0.303 1.828 -1.063 -1.439
H16 0.421 -0.337 -0.448 -1.481 1.702 1.418
H17 1.030 -1.610 -0.347 -2.478 2.459 2.776
H18 -1.892 -2.628 0.236 -2.741 -0.435 4.672
H19 1.226 -2.151 -1.182 -2.726 1.337 4.899
H20 -1.700 0.041 -1.621 -1.267 0.267 5.324
H21 -1.720 -2.831 0.337 -1.273 -1.532 2.888
H22 -0.302 -0.325 -1.013 0.077 -0.694 3.469
H23 0.949 0.120 -0.549 -0.906 0.821 -1.770
H24 -0.243 0.700 -1.142 -0.056 0.963 -4.038
H25 -0.849 0.521 0.356 3.218 -1.496 -3.077
H26 -1.079 0.415 -1.255 2.458 -1.555 -0.635

C=CC/C=C/OCC(=C)c1ccc(C#N)cc1

Energy above the relaxed shape: 0.617 eV

atom Fx Fy Fz x y z
C1 -1.346 0.126 -1.368 -5.480 1.212 1.367
C2 0.998 -0.792 0.388 -4.476 0.364 1.289
C3 -1.492 0.895 0.296 -3.389 0.198 2.350
C4 1.186 -0.962 -0.188 -2.055 0.538 1.824
C5 -0.440 0.206 0.172 -1.084 -0.393 1.731
O6 -0.003 -0.673 0.162 0.179 -0.245 1.246
C7 -3.609 2.079 1.342 0.534 1.008 0.721
C8 3.353 1.548 -0.125 1.852 0.990 0.175
C9 -2.087 -0.996 0.167 2.793 1.932 0.549
C10 1.369 -1.595 -1.286 2.160 0.000 -0.838
C11 -0.678 1.566 1.807 1.179 -0.595 -1.677
C12 -2.546 -0.201 -0.922 1.511 -1.522 -2.625
C13 1.112 0.732 0.679 2.793 -1.950 -2.824
C14 0.424 -0.925 -0.656 3.062 -2.866 -3.848
N15 -0.002 -0.085 -0.210 3.311 -3.649 -4.662
C16 -0.862 1.526 1.502 3.822 -1.428 -2.038
C17 -0.769 -1.509 -1.727 3.501 -0.446 -1.028
H18 -0.094 0.643 0.919 -5.587 1.863 2.188
H19 0.909 -0.166 0.658 -6.273 1.292 0.586
H20 -0.015 -0.192 -0.302 -4.376 -0.280 0.434
H21 0.376 -0.295 -0.332 -3.690 0.866 3.186
H22 -0.027 -0.295 -0.056 -3.394 -0.807 2.754
H23 0.016 0.769 -0.185 -1.880 1.519 1.462
H24 0.294 0.336 -0.188 -1.271 -1.411 2.086
H25 0.257 -1.014 -1.061 0.428 1.806 1.543
H26 0.915 -0.311 0.667 -0.253 1.304 -0.054
H27 0.027 0.044 -0.091 3.774 1.992 0.112
H28 0.418 -0.276 -0.353 2.485 2.654 1.316
H29 1.050 -0.634 -0.610 0.126 -0.262 -1.481
H30 0.813 0.187 0.512 0.689 -1.912 -3.265
H31 0.160 -0.081 -0.028 4.840 -1.747 -2.167
H32 0.297 0.348 0.417 4.304 -0.123 -0.409

C[Si](C)(C)C[C@H](CC=O)C(N)=O

Energy above the relaxed shape: 0.366 eV

atom Fx Fy Fz x y z
C1 -5.391 -0.771 -2.603 -1.017 -2.081 1.241
Si2 -0.107 -0.018 -0.008 -1.068 -1.278 -0.449
C3 -0.005 0.018 -0.007 -2.734 -1.585 -1.237
C4 0.018 0.004 -0.009 0.279 -2.001 -1.517
C5 0.010 -0.016 -0.014 -0.872 0.583 -0.229
C6 -0.028 0.030 0.003 0.438 1.050 0.409
C7 0.012 -0.030 -0.001 0.378 2.533 0.782
C8 -0.016 0.026 0.007 1.441 2.990 1.738
O9 0.012 -0.018 0.003 2.265 2.267 2.251
C10 0.031 -0.011 0.019 1.593 0.845 -0.569
N11 -0.002 0.002 -0.004 2.750 0.391 -0.017
O12 -0.007 0.005 -0.019 1.471 1.063 -1.760
H13 5.658 0.814 2.765 -0.163 -1.961 1.663
H14 -0.105 -0.006 -0.058 -1.194 -3.154 1.166
H15 -0.085 -0.024 -0.074 -1.778 -1.665 1.904
H16 -0.003 0.001 -0.001 -2.792 -1.129 -2.226
H17 0.010 -0.002 -0.004 -3.543 -1.173 -0.631
H18 -0.002 -0.004 -0.003 -2.918 -2.654 -1.353
H19 -0.007 -0.007 -0.001 0.092 -3.063 -1.689
H20 -0.002 0.001 0.007 0.330 -1.499 -2.483
H21 0.008 0.000 0.002 1.259 -1.908 -1.047
H22 0.005 -0.001 0.002 -1.709 0.919 0.393
H23 -0.003 0.002 -0.002 -0.981 1.074 -1.199
H24 0.007 -0.004 0.009 0.641 0.483 1.320
H25 -0.006 0.005 -0.001 0.422 3.159 -0.114
H26 0.005 0.002 -0.001 -0.582 2.764 1.255
H27 -0.003 0.000 -0.007 1.426 4.066 1.985
H28 -0.004 0.001 0.009 3.561 0.408 -0.613
H29 0.000 -0.001 -0.009 2.890 0.539 0.969